Conformers (computed, isolated molecules, atoms numbered as in the SMILES, hydrogens last, from a machine-learned potential, ±0.1 kcal/mol):

CO[C@](O)(C#N)c1nncc([C@H](O)c2nnns2)c1N

conformer: shape, ΔE (kcal/mol)
- 1: C1-O2-C3-O4 -60°; O2-C3-O4-H24 131°; O2-C3-C7-N8 -132°; C10-C11-C12-O13 12°; C11-C12-O13-H27 165°; hydrogen bond O4-H···N8 1.89 Å; hydrogen bond N20-H···O2 2.18 Å; hydrogen bond N20-H···N15 2.08 Å, 0.00
- 2: C1-O2-C3-O4 -61°; O2-C3-O4-H24 130°; O2-C3-C7-N8 -133°; C10-C11-C12-O13 -132°; C11-C12-O13-H27 64°; hydrogen bond O4-H···N8 1.90 Å; hydrogen bond N20-H···O2 2.19 Å; hydrogen bond N20-H···O13 2.20 Å, 0.22
- 3: C1-O2-C3-O4 54°; O2-C3-O4-H24 117°; O2-C3-C7-N8 -127°; C10-C11-C12-O13 -124°; C11-C12-O13-H27 -46°; hydrogen bond O4-H···N8 1.88 Å; hydrogen bond N20-H···N15 1.99 Å; hydrogen bond N20-H···O2 2.15 Å, 0.34
- 4: C1-O2-C3-O4 53°; O2-C3-O4-H24 119°; O2-C3-C7-N8 -128°; C10-C11-C12-O13 -142°; C11-C12-O13-H27 69°; hydrogen bond O4-H···N8 1.88 Å; hydrogen bond N20-H···O13 2.10 Å; hydrogen bond N20-H···O2 2.21 Å, 0.67
- 5: C1-O2-C3-O4 -59°; O2-C3-O4-H24 129°; O2-C3-C7-N8 -131°; C10-C11-C12-O13 -124°; C11-C12-O13-H27 -45°; hydrogen bond O4-H···N8 1.89 Å; hydrogen bond N20-H···O2 2.15 Å; hydrogen bond N20-H···N15 1.98 Å, 1.46

CO[C@](O)(C#N)c1nncc([C@@H](O)c2nnns2)c1N

- 1: C1-O2-C3-O4 55°; O2-C3-O4-H24 117°; O2-C3-C7-N8 -127°; C10-C11-C12-O13 -16°; C11-C12-O13-H27 -63°; hydrogen bond O4-H···N8 1.88 Å; hydrogen bond N20-H···N15 2.10 Å; hydrogen bond N20-H···O2 2.14 Å, 0.00
- 2: C1-O2-C3-O4 54°; O2-C3-O4-H24 118°; O2-C3-C7-N8 -127°; C10-C11-C12-O13 -14°; C11-C12-O13-H27 -162°; hydrogen bond O4-H···N8 1.87 Å; hydrogen bond N20-H···O2 2.13 Å; hydrogen bond N20-H···N15 2.10 Å, 0.66
- 3: C1-O2-C3-O4 -61°; O2-C3-O4-H24 129°; O2-C3-C7-N8 -131°; C10-C11-C12-O13 -14°; C11-C12-O13-H27 -160°; hydrogen bond O4-H···N8 1.88 Å; hydrogen bond N20-H···O2 2.14 Å; hydrogen bond N20-H···N15 2.09 Å, 1.68
- 4: C1-O2-C3-O4 54°; O2-C3-O4-H24 117°; O2-C3-C7-N8 -126°; C10-C11-C12-O13 131°; C11-C12-O13-H27 -64°; hydrogen bond O4-H···N8 1.88 Å; hydrogen bond N20-H···O13 2.18 Å; hydrogen bond N20-H···O2 2.16 Å, 2.24
- 5: C1-O2-C3-O4 53°; O2-C3-O4-H24 118°; O2-C3-C7-N8 -127°; C10-C11-C12-O13 -20°; C11-C12-O13-H27 133°; hydrogen bond O4-H···N8 1.89 Å; hydrogen bond O13-H···N15 2.03 Å; hydrogen bond N20-H···O2 2.23 Å, 3.39

Cc1ncn(C[C@H](CCc2ncns2)c2csnn2)n1

- 1: C4-N5-C6-C7 -107°; N5-C6-C7-C8 179°; C6-C7-C8-C9 156°; C7-C8-C9-C10 59°; C8-C9-C10-N11 59°, 0.00
- 2: C4-N5-C6-C7 -110°; N5-C6-C7-C8 178°; C6-C7-C8-C9 176°; C7-C8-C9-C10 -178°; C8-C9-C10-N11 61°, 0.31
- 3: C4-N5-C6-C7 118°; N5-C6-C7-C8 -61°; C6-C7-C8-C9 160°; C7-C8-C9-C10 65°; C8-C9-C10-N11 51°, 0.84
- 4: C4-N5-C6-C7 114°; N5-C6-C7-C8 -61°; C6-C7-C8-C9 81°; C7-C8-C9-C10 61°; C8-C9-C10-N11 27°, 0.89
- 5: C4-N5-C6-C7 -107°; N5-C6-C7-C8 179°; C6-C7-C8-C9 176°; C7-C8-C9-C10 -177°; C8-C9-C10-N11 -60°, 0.89

C=C[C@H](S/C=C/CO)[N+](=O)[O-]

- 1: C1-C2-C3-S4 -118°; C2-C3-S4-C5 179°; C3-S4-C5-C6 130°; C5-C6-C7-O8 9°; C6-C7-O8-H20 65°, 0.00
- 2: C1-C2-C3-S4 -119°; C2-C3-S4-C5 176°; C3-S4-C5-C6 141°; C5-C6-C7-O8 -118°; C6-C7-O8-H20 59°, 0.87
- 3: C1-C2-C3-S4 -21°; C2-C3-S4-C5 -63°; C3-S4-C5-C6 -135°; C5-C6-C7-O8 -9°; C6-C7-O8-H20 -64°, 0.97
- 4: C1-C2-C3-S4 -113°; C2-C3-S4-C5 -57°; C3-S4-C5-C6 -132°; C5-C6-C7-O8 -122°; C6-C7-O8-H20 57°, 1.03
- 5: C1-C2-C3-S4 -119°; C2-C3-S4-C5 -54°; C3-S4-C5-C6 125°; C5-C6-C7-O8 5°; C6-C7-O8-H20 64°, 1.11